## Conformers (calculated, gas phase, atoms numbered as in the SMILES, hydrogens last, from a machine-learned potential, ±0.004 eV)

### COC(=O)c1cc(C(=O)O)[nH]n1

conformer  shape                                                                    energy above the lowest (eV)
1          C1-O2-C3-O4 0°; O2-C3-C5-C6 180°; C6-C7-C8-O9 -180°; C7-C8-O10-H17 180°  0.000
2          C1-O2-C3-O4 0°; O2-C3-C5-C6 1°; C6-C7-C8-O9 180°; C7-C8-O10-H17 -180°    0.032
3          C1-O2-C3-O4 0°; O2-C3-C5-C6 -180°; C6-C7-C8-O9 0°; C7-C8-O10-H17 180°    0.049
4          C1-O2-C3-O4 0°; O2-C3-C5-C6 0°; C6-C7-C8-O9 0°; C7-C8-O10-H17 -180°      0.074

18
COC(=O)c1cc(C(=O)O)[nH]n1 conformer 1, 0.000 eV
C 1.252 -3.171 1.928
O 0.441 -2.337 1.093
C 0.892 -1.089 0.970
O 1.891 -0.667 1.499
C 0.035 -0.252 0.107
C 0.267 1.101 -0.197
C -0.783 1.441 -1.020
C -1.187 2.667 -1.708
O -2.175 2.748 -2.396
O -0.340 3.682 -1.488
N -1.545 0.326 -1.154
N -1.074 -0.714 -0.482
H 0.763 -4.138 1.931
H 1.303 -2.761 2.933
H 2.257 -3.247 1.522
H 1.076 1.722 0.137
H -0.686 4.438 -1.979
H -2.389 0.250 -1.696

18
COC(=O)c1cc(C(=O)O)[nH]n1 conformer 2, 0.032 eV
C 0.898 1.961 2.992
O 0.448 1.316 1.796
C 1.025 0.122 1.568
O 1.844 -0.379 2.289
C 0.502 -0.464 0.316
C -0.446 0.079 -0.570
C -0.561 -0.874 -1.559
C -1.351 -0.980 -2.786
O -1.299 -1.927 -3.530
O -2.135 0.089 -2.986
N 0.282 -1.880 -1.223
N 0.939 -1.660 -0.095
H 0.672 1.347 3.859
H 1.970 2.133 2.946
H 0.359 2.901 3.035
H -0.962 1.017 -0.498
H -2.613 -0.073 -3.809
H 0.429 -2.727 -1.746

18
COC(=O)c1cc(C(=O)O)[nH]n1 conformer 3, 0.049 eV
C -2.231 -0.613 3.175
O -1.684 -0.716 1.856
C -0.675 0.123 1.619
O -0.238 0.912 2.420
C -0.132 -0.006 0.252
C 0.931 0.747 -0.273
C 1.071 0.278 -1.559
C 2.007 0.660 -2.618
O 2.856 1.502 -2.519
O 1.795 -0.062 -3.742
N 0.126 -0.686 -1.722
N -0.617 -0.877 -0.641
H -3.031 -1.342 3.213
H -1.470 -0.837 3.918
H -2.613 0.390 3.348
H 1.506 1.511 0.215
H 2.442 0.243 -4.390
H -0.043 -1.228 -2.552

18
COC(=O)c1cc(C(=O)O)[nH]n1 conformer 4, 0.074 eV
C 1.087 3.583 -0.353
O 0.652 2.259 -0.026
C 0.556 1.436 -1.084
O 0.804 1.757 -2.215
C 0.108 0.096 -0.648
C -0.192 -0.343 0.653
C -0.549 -1.662 0.489
C -0.965 -2.667 1.469
O -1.063 -2.482 2.651
O -1.229 -3.852 0.871
N -0.448 -1.924 -0.840
N -0.052 -0.878 -1.551
H 0.377 4.057 -1.025
H 2.063 3.552 -0.829
H 1.135 4.113 0.591
H -0.152 0.212 1.571
H -1.495 -4.459 1.573
H -0.637 -2.799 -1.296

### COC(=O)c1cc(CO)n[nH]1

conformer  shape                                                                                                     energy above the lowest (eV)
1          C1-O2-C3-O4 0°; O2-C3-C5-C6 0°; C6-C7-C8-O9 -63°; C7-C8-O9-H18 -59°                                       0.000
2          C1-O2-C3-O4 0°; O2-C3-C5-C6 0°; C6-C7-C8-O9 -176°; C7-C8-O9-H18 -6°; hydrogen bond O9-H···N10 2.08 Å      0.000
3          C1-O2-C3-O4 0°; O2-C3-C5-C6 -180°; C6-C7-C8-O9 -168°; C7-C8-O9-H18 -16°; hydrogen bond O9-H···N10 2.11 Å  0.038
4          C1-O2-C3-O4 0°; O2-C3-C5-C6 -180°; C6-C7-C8-O9 0°; C7-C8-O9-H18 -179°                                     0.094

19
COC(=O)c1cc(CO)n[nH]1 conformer 1, 0.000 eV
C -2.316 1.998 2.241
O -1.650 1.200 1.253
C -0.319 1.210 1.349
O 0.306 1.825 2.181
C 0.316 0.382 0.320
C -0.156 -0.396 -0.715
C 1.004 -0.916 -1.322
C 1.114 -1.848 -2.482
O 0.540 -3.120 -2.213
N 2.107 -0.491 -0.699
N 1.665 0.293 0.285
H -2.003 3.035 2.158
H -3.374 1.896 2.028
H -2.085 1.631 3.237
H -1.183 -0.565 -0.984
H 0.567 -1.460 -3.338
H 2.167 -1.933 -2.757
H 0.996 -3.491 -1.455
H 2.304 0.749 0.912

19
COC(=O)c1cc(CO)n[nH]1 conformer 2, 0.000 eV
C 1.017 -2.200 2.982
O 0.517 -1.208 2.075
C 0.767 -1.466 0.790
O 1.354 -2.441 0.384
C 0.246 -0.418 -0.094
C -0.441 0.759 0.117
C -0.635 1.286 -1.174
C -1.311 2.553 -1.597
O -1.386 2.674 -2.999
N -0.106 0.491 -2.102
N 0.421 -0.533 -1.428
H 0.741 -1.852 3.970
H 0.564 -3.165 2.771
H 2.096 -2.282 2.889
H -0.752 1.163 1.063
H -2.320 2.581 -1.183
H -0.764 3.406 -1.185
H -0.893 1.938 -3.375
H 0.886 -1.287 -1.903

19
COC(=O)c1cc(CO)n[nH]1 conformer 3, 0.038 eV
C -1.092 3.318 -1.735
O -1.048 2.085 -1.003
C 0.174 1.527 -0.936
O 1.164 1.996 -1.431
C 0.136 0.271 -0.178
C 1.146 -0.615 0.130
C 0.510 -1.631 0.866
C 1.089 -2.857 1.501
O 0.091 -3.761 1.920
N -0.793 -1.386 0.999
N -0.999 -0.231 0.361
H -2.125 3.643 -1.693
H -0.437 4.051 -1.273
H -0.780 3.154 -2.762
H 2.180 -0.526 -0.147
H 1.738 -3.366 0.787
H 1.708 -2.560 2.353
H -0.741 -3.278 1.935
H -1.919 0.166 0.305

19
COC(=O)c1cc(CO)n[nH]1 conformer 4, 0.094 eV
C 2.509 -2.703 1.419
O 1.919 -1.452 1.049
C 0.712 -1.562 0.459
O 0.155 -2.608 0.253
C 0.181 -0.243 0.108
C -1.006 0.117 -0.497
C -0.948 1.517 -0.568
C -1.963 2.454 -1.133
O -3.051 1.674 -1.599
N 0.186 1.991 -0.048
N 0.852 0.907 0.354
H 1.871 -3.225 2.127
H 3.461 -2.452 1.871
H 2.652 -3.325 0.539
H -1.791 -0.534 -0.835
H -2.283 3.155 -0.358
H -1.513 3.030 -1.945
H -3.699 2.265 -1.983
H 1.754 0.994 0.786

### COC(=O)c1cc(NC(C)=O)[nH]n1

conformer  shape                                                                                                     energy above the lowest (eV)
1          C1-O2-C3-O4 0°; O2-C3-C5-C6 -180°; C6-C7-N8-C9 180°; C7-N8-C9-C10 180°; hydrogen bond N12-H···O11 2.06 Å  0.000
2          C1-O2-C3-O4 0°; O2-C3-C5-C6 -1°; C6-C7-N8-C9 180°; C7-N8-C9-C10 -179°; hydrogen bond N12-H···O11 2.06 Å   0.046
3          C1-O2-C3-O4 0°; O2-C3-C5-C6 180°; C6-C7-N8-C9 1°; C7-N8-C9-C10 178°                                       0.267
4          C1-O2-C3-O4 0°; O2-C3-C5-C6 0°; C6-C7-N8-C9 1°; C7-N8-C9-C10 178°                                         0.285
5          C1-O2-C3-O4 0°; O2-C3-C5-C6 -180°; C6-C7-N8-C9 0°; C7-N8-C9-C10 0°                                        0.306

### COC(=O)c1cc(O)[nH]n1

conformer  shape                                                 energy above the lowest (eV)
1          C1-O2-C3-O4 0°; O2-C3-C5-C6 180°; C6-C7-O8-H15 -1°    0.000
2          C1-O2-C3-O4 0°; O2-C3-C5-C6 1°; C6-C7-O8-H15 0°       0.041
3          C1-O2-C3-O4 0°; O2-C3-C5-C6 -180°; C6-C7-O8-H15 180°  0.139
4          C1-O2-C3-O4 0°; O2-C3-C5-C6 0°; C6-C7-O8-H15 177°     0.170

16
COC(=O)c1cc(O)[nH]n1 conformer 1, 0.000 eV
C -0.251 2.988 -1.457
O -0.239 1.567 -1.296
C 0.005 1.161 -0.049
O 0.204 1.906 0.882
C 0.010 -0.307 0.091
C 0.252 -0.996 1.302
C 0.156 -2.315 0.938
O 0.275 -3.485 1.595
N -0.119 -2.351 -0.382
N -0.216 -1.125 -0.930
H -1.019 3.434 -0.830
H 0.714 3.408 -1.188
H -0.465 3.157 -2.506
H 0.459 -0.573 2.267
H 0.486 -3.302 2.512
H -0.253 -3.168 -0.949

16
COC(=O)c1cc(O)[nH]n1 conformer 2, 0.041 eV
C 1.040 2.386 -1.831
O 0.380 1.478 -0.945
C 0.986 0.280 -0.839
O 1.989 -0.017 -1.430
C 0.242 -0.590 0.095
C -0.950 -0.288 0.797
C -1.194 -1.434 1.510
O -2.155 -1.822 2.372
N -0.207 -2.306 1.223
N 0.691 -1.812 0.352
H 2.050 2.586 -1.482
H 1.088 1.969 -2.833
H 0.444 3.291 -1.820
H -1.520 0.622 0.774
H -2.782 -1.104 2.478
H -0.101 -3.238 1.580

16
COC(=O)c1cc(O)[nH]n1 conformer 3, 0.139 eV
C 0.890 3.225 0.071
O 0.169 2.010 0.294
C 0.720 0.938 -0.278
O 1.736 0.963 -0.931
C -0.042 -0.303 -0.035
C 0.322 -1.577 -0.521
C -0.668 -2.396 -0.047
O -0.817 -3.724 -0.216
N -1.528 -1.619 0.657
N -1.162 -0.321 0.680
H 1.900 3.143 0.463
H 0.939 3.446 -0.992
H 0.334 3.991 0.598
H 1.173 -1.841 -1.120
H -1.604 -4.038 0.233
H -2.362 -1.896 1.142

16
COC(=O)c1cc(O)[nH]n1 conformer 4, 0.170 eV
C -1.984 1.732 -1.891
O -1.129 0.769 -1.268
C -0.637 1.161 -0.078
O -0.881 2.221 0.432
C 0.229 0.107 0.490
C 0.543 -1.152 -0.072
C 1.372 -1.721 0.858
O 1.966 -2.930 0.832
N 1.508 -0.830 1.871
N 0.812 0.305 1.666
H -2.839 1.945 -1.254
H -1.442 2.656 -2.076
H -2.302 1.279 -2.822
H 0.214 -1.570 -1.003
H 2.533 -3.046 1.597
H 2.038 -0.926 2.717

### COC(=O)c1cc(O)n[nH]1

conformer  shape                                                 energy above the lowest (eV)
1          C1-O2-C3-O4 0°; O2-C3-C5-C6 0°; C6-C7-O8-H15 -180°    0.000
2          C1-O2-C3-O4 0°; O2-C3-C5-C6 180°; C6-C7-O8-H15 -180°  0.042
3          C1-O2-C3-O4 0°; O2-C3-C5-C6 0°; C6-C7-O8-H15 -1°      0.135
4          C1-O2-C3-O4 0°; O2-C3-C5-C6 -180°; C6-C7-O8-H15 0°    0.166

16
COC(=O)c1cc(O)n[nH]1 conformer 1, 0.000 eV
C 1.508 -0.700 -2.701
O 1.110 -0.133 -1.446
C -0.010 -0.652 -0.940
O -0.662 -1.523 -1.465
C -0.370 -0.043 0.343
C 0.206 0.937 1.128
C -0.663 1.022 2.227
O -0.520 1.851 3.278
N -1.684 0.180 2.143
N -1.482 -0.461 0.979
H 2.418 -0.180 -2.976
H 1.689 -1.765 -2.591
H 0.733 -0.543 -3.446
H 1.103 1.494 0.935
H -1.260 1.688 3.872
H -2.116 -1.172 0.662

16
COC(=O)c1cc(O)n[nH]1 conformer 2, 0.042 eV
C 1.453 1.831 -2.161
O 0.494 1.239 -1.275
C 0.974 0.214 -0.547
O 2.104 -0.193 -0.610
C -0.065 -0.338 0.328
C -0.004 -1.383 1.228
C -1.303 -1.436 1.754
O -1.738 -2.308 2.682
N -2.106 -0.516 1.237
N -1.325 0.146 0.365
H 0.925 2.630 -2.667
H 1.811 1.093 -2.872
H 2.294 2.222 -1.595
H 0.845 -1.998 1.458
H -2.665 -2.113 2.846
H -1.695 0.909 -0.170

16
COC(=O)c1cc(O)n[nH]1 conformer 3, 0.135 eV
C 2.947 0.981 -0.145
O 1.673 0.363 -0.366
C 0.755 0.651 0.560
O 0.945 1.365 1.516
C -0.527 -0.001 0.286
C -0.977 -0.840 -0.716
C -2.315 -1.089 -0.359
O -3.237 -1.850 -0.986
N -2.669 -0.468 0.757
N -1.560 0.188 1.129
H 3.575 0.649 -0.962
H 3.357 0.666 0.811
H 2.845 2.063 -0.151
H -0.418 -1.203 -1.559
H -2.843 -2.222 -1.776
H -1.550 0.749 1.961

16
COC(=O)c1cc(O)n[nH]1 conformer 4, 0.166 eV
C -0.236 -1.813 -2.597
O 0.265 -1.196 -1.405
C -0.586 -0.321 -0.838
O -1.680 -0.063 -1.268
C -0.003 0.275 0.367
C -0.536 1.201 1.242
C 0.484 1.383 2.192
O 0.503 2.182 3.279
N 1.555 0.643 1.940
N 1.232 -0.023 0.821
H -1.140 -2.374 -2.377
H 0.554 -2.473 -2.936
H -0.456 -1.057 -3.346
H -1.506 1.659 1.182
H -0.334 2.646 3.332
H 1.883 -0.668 0.412

### COC(=O)c1cc(S(C)(=O)=O)n[nH]1

conformer  shape                                               energy above the lowest (eV)
1          C1-O2-C3-O4 0°; O2-C3-C5-C6 1°; C6-C7-S8-C9 126°    0.000
2          C1-O2-C3-O4 0°; O2-C3-C5-C6 1°; C6-C7-S8-C9 121°    0.001
3          C1-O2-C3-O4 0°; O2-C3-C5-C6 -1°; C6-C7-S8-C9 -173°  0.029
4          C1-O2-C3-O4 0°; O2-C3-C5-C6 179°; C6-C7-S8-C9 122°  0.053